Electron affinities of radicals, calculated (gas phase, 298.15 K, from a machine-learned potential, ±1.9 kJ/mol):

radical: anion | electron affinity (kJ/mol)
CCC[C](C)C(N)=O: CCC[C-](C)C(N)=O | 122.8
CCCC(C)C([NH])=O: CCCC(C)C([NH-])=O | 278.8